## Computed reaction enthalpies from bond strengths (isolated molecules, 298.15 K, bond dissociation enthalpies in kJ/mol, machine-learned potential, ±2 kJ/mol)

O=C(Cc1ccccc1)c1cccc(CO)c1 + Cl -> O=C(Cc1ccccc1)c1cc(Cl)cc(CO)c1 + [H][H]: ΔH 63 kJ/mol
  broken: C-H in O=C(Cc1ccccc1)c1cccc(CO)c1 471, Cl-H in Cl 431
  formed: C-Cl in O=C(Cc1ccccc1)c1cc(Cl)cc(CO)c1 404, H-H in [H][H] 435

Nc1cccnc1O + ClCl -> NCl + Oc1ncccc1Cl: ΔH 28 kJ/mol
  broken: N-C in Nc1cccnc1O 445, Cl-Cl in ClCl 242
  formed: N-Cl in NCl 256, C-Cl in Oc1ncccc1Cl 403